Computed vibrations (gas phase, harmonic):

**CCc1cccc2ccc(Br)cc12, C12H11Br**

Harmonic vibrations (cm^-1): 70, 82, 120, 154, 188, 214, 243, 273, 323, 352, 432, 458, 501, 516, 523, 579, 620, 664, 713, 764, 788, 797, 843, 846, 866, 895, 921, 973, 975, 989, 1033, 1086, 1092, 1106, 1110, 1162, 1187, 1225, 1256, 1283, 1285, 1356, 1365, 1397, 1411, 1414, 1473, 1479, 1504, 1504, 1518, 1538, 1626, 1631, 1664, 3040, 3047, 3085, 3120, 3121, 3171, 3180, 3182, 3201, 3214, 3216
Zero-point energy: 508.2 kJ/mol
Entropy at 298.15 K (vibrations below 60 cm^-1 counted as 60): 443.6 J/(mol K)
Rotational constants (GHz): 1.058, 0.351, 0.270

**CCc1cccc2ccc(C#N)cc12, C13H11N**

Harmonic vibrations (cm^-1): 72, 85, 118, 130, 184, 203, 219, 298, 325, 385, 424, 440, 447, 512, 523, 554, 573, 589, 680, 684, 718, 768, 793, 802, 851, 866, 906, 917, 923, 978, 982, 994, 1037, 1087, 1098, 1111, 1166, 1180, 1203, 1229, 1266, 1286, 1290, 1357, 1369, 1408, 1412, 1416, 1478, 1487, 1504, 1505, 1519, 1544, 1626, 1642, 1670, 2278, 3041, 3048, 3087, 3122, 3122, 3174, 3183, 3185, 3203, 3212, 3213
Zero-point energy: 530.5 kJ/mol
Entropy at 298.15 K (vibrations below 60 cm^-1 counted as 60): 442.4 J/(mol K)
Rotational constants (GHz): 1.069, 0.561, 0.381

**CCc1cccc2ccc(F)cc12, C12H11F**

Harmonic vibrations (cm^-1): 88, 92, 135, 186, 206, 258, 281, 348, 394, 417, 442, 489, 522, 526, 542, 583, 674, 711, 724, 764, 787, 797, 844, 866, 883, 920, 932, 970, 981, 987, 1035, 1086, 1096, 1106, 1147, 1181, 1206, 1233, 1271, 1280, 1285, 1358, 1372, 1405, 1410, 1414, 1481, 1496, 1504, 1506, 1518, 1557, 1632, 1648, 1678, 3040, 3046, 3085, 3119, 3121, 3170, 3179, 3185, 3202, 3217, 3220
Zero-point energy: 513.4 kJ/mol
Entropy at 298.15 K (vibrations below 60 cm^-1 counted as 60): 420.1 J/(mol K)
Rotational constants (GHz): 1.138, 0.716, 0.457

**CCc1cccc2ccc(OC)cc12, C13H14O**

Harmonic vibrations (cm^-1): 64, 91, 118, 136, 175, 201, 215, 248, 292, 324, 356, 394, 439, 467, 501, 523, 542, 551, 588, 681, 706, 725, 762, 791, 798, 845, 859, 871, 919, 926, 975, 977, 985, 1035, 1074, 1089, 1101, 1109, 1155, 1182, 1183, 1215, 1232, 1245, 1279, 1287, 1294, 1359, 1376, 1408, 1412, 1425, 1471, 1485, 1500, 1503, 1505, 1511, 1517, 1519, 1553, 1635, 1646, 1675, 3019, 3039, 3042, 3082, 3086, 3117, 3120, 3157, 3168, 3177, 3180, 3200, 3209, 3231
Zero-point energy: 621.2 kJ/mol
Entropy at 298.15 K (vibrations below 60 cm^-1 counted as 60): 452.8 J/(mol K)
Rotational constants (GHz): 1.002, 0.586, 0.384

**CN(C)c1ccc2cccc(Br)c2c1, C12H12BrN**

Harmonic vibrations (cm^-1): 42, 66, 112, 132, 150, 177, 212, 227, 260, 305, 335, 379, 402, 422, 504, 517, 527, 537, 551, 665, 668, 690, 751, 784, 831, 833, 858, 874, 916, 967, 969, 980, 999, 1077, 1086, 1132, 1150, 1160, 1181, 1185, 1218, 1242, 1280, 1294, 1360, 1368, 1407, 1414, 1450, 1473, 1479, 1494, 1498, 1509, 1517, 1537, 1554, 1602, 1642, 1672, 2983, 2994, 3087, 3097, 3135, 3144, 3176, 3179, 3200, 3213, 3225, 3241
Zero-point energy: 552.1 kJ/mol
Entropy at 298.15 K (vibrations below 60 cm^-1 counted as 60): 471.3 J/(mol K)
Rotational constants (GHz): 0.732, 0.384, 0.253

**CN(C)c1ccc2cccc(CN)c2c1, C13H16N2**

Harmonic vibrations (cm^-1): 44, 68, 91, 122, 145, 169, 189, 205, 229, 249, 294, 331, 366, 369, 428, 442, 492, 526, 527, 530, 554, 602, 688, 690, 728, 762, 792, 835, 854, 864, 878, 900, 920, 932, 968, 982, 990, 1051, 1083, 1085, 1102, 1131, 1156, 1157, 1177, 1184, 1197, 1241, 1262, 1280, 1301, 1364, 1368, 1373, 1398, 1418, 1422, 1451, 1478, 1482, 1496, 1498, 1506, 1512, 1518, 1537, 1556, 1626, 1645, 1669, 1674, 2978, 2992, 3049, 3084, 3095, 3096, 3134, 3143, 3164, 3174, 3176, 3200, 3225, 3226, 3492, 3571
Zero-point energy: 699.5 kJ/mol
Entropy at 298.15 K (vibrations below 60 cm^-1 counted as 60): 485.8 J/(mol K)
Rotational constants (GHz): 0.969, 0.451, 0.318